Bonds broken and formed (calculated, isolated molecules, 298.15 K, bond dissociation enthalpies in kJ/mol, ±2 kJ/mol):

COCNS(=O)(=O)CC(=O)OC + ClCl -> COC(=O)Cl + COCNS(=O)(=O)CCl
Broken: C-C in COCNS(=O)(=O)CC(=O)OC 390, Cl-Cl in ClCl 242
Formed: C-Cl in COC(=O)Cl 360, C-Cl in COCNS(=O)(=O)CCl 348
ΔH = 632 - 708 = -76 kJ/mol

CC(C)(C)c1cccc(NCC(F)(F)F)c1 + N -> CN + CC(C)c1cccc(NCC(F)(F)F)c1
Broken: C-C in CC(C)(C)c1cccc(NCC(F)(F)F)c1 318, N-H in N 449
Formed: C-N in CN 352, C-H in CC(C)c1cccc(NCC(F)(F)F)c1 363
ΔH = 767 - 715 = 52 kJ/mol

NC(N)C(=O)NCO + CCl -> C + NC(N)C(=O)NC(O)Cl
Broken: H-C in NC(N)C(=O)NCO 384, C-Cl in CCl 350
Formed: H-C in C 438, C-Cl in NC(N)C(=O)NC(O)Cl 329
ΔH = 734 - 767 = -33 kJ/mol